Enthalpies of isomers (calculated, gas phase, 298.15 K):

**C5H9NO (±0.17 kcal/mol)**

isomer,enthalpy above the lowest of these (kcal/mol)
C/C=C\C=N\CO,2.0
C/C=C\C=N/CO,4.4
C/C=C/C=N/CO,0.0

**C11H15NO2 (±0.6 kcal/mol)**

isomer,enthalpy above the lowest of these (kcal/mol)
CC(C)CCc1cccc([N+](=O)[O-])c1,62.9
COC[C@@H](CCc1ccccc1)N=O,71.8
C=CCCC(=O)N(C)Cc1ccco1,34.7
COC(=O)c1cccc(C(C)(C)C)n1,0.0
C=C[C@@H](CC#N)C[C@H](C=C)C(=O)OC,35.8
C=C[C@@H](CC#N)C[C@@H](C=C)OC(C)=O,30.9
N[C@@](O)(CC1CC1)Oc1ccccc1,26.7
COC[C@@H](C=O)Cc1ccc(N)cc1,24.3

**C12H14O3 (±0.2 kcal/mol)**

isomer,enthalpy above the lowest of these (kcal/mol)
COC/C=C\c1cccc(C(=O)OC)c1,1.3
COC/C=C/c1cccc(C(=O)OC)c1,0.0

**C6H8FN (±0.18 kcal/mol)**

isomer,enthalpy above the lowest of these (kcal/mol)
N#CC/C=C\CCF,1.5
N#CC/C=C/CCF,0.0